## Computed conformers of NC/C=C(/O)CC(=O)O (gas phase, atoms numbered as in the SMILES, hydrogens last, ±0.4 kJ/mol)

conformer	shape	relative energy (kJ/mol)
1	H10-N1-C2-C3 179°; N1-C2-C3-C4 68°; C3-C4-O5-H15 165°; C3-C4-C6-C7 -106°; C4-C6-C7-O8 -96°; hydrogen bond O9-H···N1 1.82 Å	0.00
2	H10-N1-C2-C3 -171°; N1-C2-C3-C4 -66°; C3-C4-O5-H15 -153°; C3-C4-C6-C7 138°; C4-C6-C7-O8 26°; hydrogen bond O5-H···O8 1.88 Å	11.14
3	H10-N1-C2-C3 -171°; N1-C2-C3-C4 -67°; C3-C4-O5-H15 158°; C3-C4-C6-C7 -133°; C4-C6-C7-O8 -43°; hydrogen bond O5-H···O8 1.91 Å	12.16
4	H10-N1-C2-C3 52°; N1-C2-C3-C4 -111°; C3-C4-O5-H15 149°; C3-C4-C6-C7 -129°; C4-C6-C7-O8 -36°; hydrogen bond O5-H···O8 1.93 Å	12.92
5	H10-N1-C2-C3 -177°; N1-C2-C3-C4 -107°; C3-C4-O5-H15 -4°; C3-C4-C6-C7 85°; C4-C6-C7-O8 -34°	14.64